Conformers of C#C[C@@H]1COC(=O)[C@H]1OC(C)=O, calculated (gas phase, atoms numbered as in the SMILES, hydrogens last, ±0.1 kcal/mol)

conformer: shape | relative energy (kcal/mol)
1: C6-C8-O9-C10 -98°; C8-O9-C10-C11 175° | 0.00
2: C6-C8-O9-C10 53°; C8-O9-C10-C11 -176° | 0.17
3: C6-C8-O9-C10 54°; C8-O9-C10-C11 -177° | 0.88
4: C6-C8-O9-C10 -83°; C8-O9-C10-C11 -6° | 6.37